Conformers of OCC/C=C/C[SiH3], calculated (isolated molecules, atoms numbered as in the SMILES, hydrogens last, ±0.1 kcal/mol)

conformer,shape,relative energy (kcal/mol)
1,H8-O1-C2-C3 -51°; O1-C2-C3-C4 63°; C2-C3-C4-C5 -108°; C4-C5-C6-Si7 -108°,0.00
2,H8-O1-C2-C3 49°; O1-C2-C3-C4 -63°; C2-C3-C4-C5 106°; C4-C5-C6-Si7 -107°,0.08
3,H8-O1-C2-C3 -49°; O1-C2-C3-C4 63°; C2-C3-C4-C5 -108°; C4-C5-C6-Si7 -4°,1.37
4,H8-O1-C2-C3 -179°; O1-C2-C3-C4 -178°; C2-C3-C4-C5 -116°; C4-C5-C6-Si7 -107°,1.49
5,H8-O1-C2-C3 179°; O1-C2-C3-C4 -63°; C2-C3-C4-C5 -117°; C4-C5-C6-Si7 109°,1.52